Tautomers (calculated, gas phase, 298.15 K, machine-learned potential, ±0.3 kcal/mol)

tautomer A,tautomer B,ΔH (A to B) (kcal/mol),ΔG (A to B) (kcal/mol),B at equilibrium (%)
O=[N+]([O-])C=CP,[O-][N+](O)=C=CP,37.9,36.3,<1